**Vibrations of CC(C)(C)[C@]1(C=O)CCN[C@@H](C[Si](C)(C)C)CC1, C15H31NOSi, calculated (isolated molecules, harmonic)**

Vibrational wavenumbers, cm⁻¹: 30, 38, 49, 83, 99, 102, 130, 152, 161, 166, 183, 193, 211, 215, 226, 230, 242, 247, 254, 282, 287, 297, 307, 324, 337, 355, 360, 373, 403, 425, 433, 450, 506, 524, 588, 596, 619, 672, 677, 682, 699, 702, 706, 757, 783, 788, 818, 837, 862, 868, 871, 880, 922, 932, 949, 951, 964, 968, 979, 1032, 1036, 1044, 1069, 1075, 1087, 1106, 1122, 1169, 1201, 1215, 1233, 1241, 1248, 1259, 1280, 1281, 1283, 1288, 1291, 1305, 1320, 1349, 1373, 1377, 1386, 1396, 1405, 1408, 1427, 1428, 1435, 1451, 1458, 1463, 1465, 1470, 1474, 1478, 1482, 1485, 1491, 1492, 1494, 1497, 1504, 1509, 1516, 1522, 1527, 1768, 2898, 2909, 2988, 2997, 3022, 3024, 3025, 3027, 3031, 3032, 3036, 3042, 3045, 3056, 3071, 3087, 3099, 3100, 3102, 3103, 3104, 3105, 3107, 3107, 3113, 3114, 3118, 3118, 3121, 3124, 3508
Zero-point energy: 11.952 eV
Entropy at 298.15 K (vibrations below 60 cm^-1 counted as 60): 636.9 J/(mol K)
Rotational constants (GHz): 0.792, 0.193, 0.182